Bonds broken and formed (computed, gas phase, 298.15 K, bond dissociation enthalpies in kcal/mol, ±0.6 kcal/mol)

COc1oc(C(N)=O)cc1S + chloromethane (CCl) → methane (C) + NC(=O)c1cc(S)c(OCCl)o1; broken H-C in COc1oc(C(N)=O)cc1S 99.5, C-Cl in chloromethane (CCl) 83.6; formed H-C in methane (C) 104.7, C-Cl in NC(=O)c1cc(S)c(OCCl)o1 83.3; ΔH 183.1 - 188.0 = -4.9 kcal/mol